## Reaction enthalpies from bond strengths, computed (gas phase, 298.15 K, bond dissociation enthalpies in kJ/mol, from a machine-learned potential, ±1.9 kJ/mol)

[N-]=[N+]=NCC(=O)O + O (water) -> OO (hydrogen peroxide) + [N-]=[N+]=NCC=O; broken O-C in [N-]=[N+]=NCC(=O)O 455, O-H in O (water) 496; formed O-O in OO (hydrogen peroxide) 210, C-H in [N-]=[N+]=NCC=O 373; ΔH 951 - 583 = 368 kJ/mol

O=C(O)C(=O)CCl + C (methane) -> CCl (chloromethane) + CC(=O)C(=O)O (pyruvic acid); broken Cl-C in O=C(O)C(=O)CCl 303, C-H in C (methane) 438; formed Cl-C in CCl (chloromethane) 350, C-H in CC(=O)C(=O)O (pyruvic acid) 397; ΔH 741 - 747 = -6 kJ/mol